Electron affinities of radicals (calculated, gas phase, 298.15 K, from a machine-learned potential, ±0.03 eV)

radical                                               anion                                                  electron affinity (eV)
COc1c[nH]nc1S(=O)(=O)NC(C)(C1=C[N]C=C1)[N+](=O)[O-]   COc1c[nH]nc1S(=O)(=O)NC(C)(c1cc[n-]c1)[N+](=O)[O-]     3.019
COC1=C[N]N=C1S(=O)(=O)NC(C)(c1cc[nH]c1)[N+](=O)[O-]   COc1c[n-]nc1S(=O)(=O)NC(C)(c1cc[nH]c1)[N+](=O)[O-]     3.493
COc1c[nH]nc1S(=O)(=O)[N]C(C)(c1cc[nH]c1)[N+](=O)[O-]  COc1c[nH]nc1S(=O)(=O)[N-]C(C)(c1cc[nH]c1)[N+](=O)[O-]  3.837